Octopus cut from silver, Ag56, computed

Root-mean-square spreads of the atoms along three axes (Å): as cut 4.6 × 4.4 × 2.3, relaxed 3.2 × 2.7 × 2.2

Energy released: 37.3 eV, error not measured

Stool cut from copper, Cu30

Root-mean-square spreads of the atoms along three axes (Å): as cut 3.0 × 2.7 × 2.4, relaxed 2.2 × 2.0 × 1.6

Energy released: 23.7 eV, error not measured